Calculated geometry and vibrations (isolated molecules, Å, at the energy minimum)

C[S@@](=O)/C=C/C=C/c1cccs1, C9H10OS2

22
C[S@@](=O)/C=C/C=C/c1cccs1 C9H10OS2
C 0.153 0.478 -1.355
H -1.556 -1.067 -0.038
C -0.063 0.401 0.071
H -0.445 -0.153 -2.005
H 2.884 -0.280 -3.359
H 0.535 1.045 0.707
C -2.180 -1.421 2.590
C 1.056 1.280 -1.933
S -0.429 0.318 3.253
C -1.332 -0.433 4.500
C -0.968 -0.434 0.618
C -2.228 -1.338 4.005
H 3.125 0.680 -4.851
H -2.892 -1.917 4.626
C -1.249 -0.580 2.028
S 1.171 1.328 -3.699
H -1.153 -0.168 5.528
O 0.299 0.256 -4.228
H 1.690 1.970 -1.390
C 2.861 0.715 -3.797
H -2.804 -2.073 1.996
H 3.524 1.395 -3.265

Vibrational wavenumbers, cm⁻¹: 35, 48, 58, 89, 127, 174, 211, 226, 265, 290, 331, 348, 406, 450, 508, 528, 584, 647, 690, 696, 710, 761, 776, 782, 835, 873, 878, 917, 950, 957, 974, 1015, 1064, 1099, 1116, 1159, 1174, 1237, 1259, 1301, 1317, 1328, 1330, 1394, 1453, 1469, 1471, 1556, 1638, 1674, 3043, 3144, 3150, 3154, 3158, 3160, 3172, 3211, 3228, 3255
Zero-point energy: 436 kJ/mol
Entropy at 298.15 K (vibrations below 60 cm^-1 counted as 60): 472.7 J/(mol K)
Rotational constants (GHz): 2.755, 0.214, 0.203

C[S@@](=O)/C=C/C=C\c1cccs1, C9H10OS2

22
C[S@@](=O)/C=C/C=C\c1cccs1 C9H10OS2
C 0.899 0.769 -0.078
C 2.007 1.002 0.637
C -1.242 1.615 -1.029
C -1.803 -0.870 -0.655
H -1.797 2.497 -1.325
O 2.436 -1.584 0.556
H 2.310 1.982 0.988
H 0.280 2.831 -0.287
H -2.703 -2.877 -0.860
S -3.024 0.248 -2.600
H 1.965 -0.408 3.043
C 3.002 -0.242 2.759
S 3.119 -0.336 0.966
C -2.635 -1.865 -1.227
H 3.641 -1.026 3.157
H 0.718 -0.251 -0.395
C -1.894 0.343 -1.298
H -4.054 -1.937 -2.908
H -1.189 -1.035 0.216
C -0.034 1.808 -0.459
C -3.354 -1.399 -2.292
H 3.352 0.734 3.092

Vibrational wavenumbers, cm⁻¹: 32, 35, 58, 102, 141, 204, 206, 222, 255, 292, 320, 378, 449, 488, 520, 535, 587, 622, 691, 712, 750, 762, 763, 813, 829, 859, 872, 923, 950, 973, 976, 1018, 1068, 1091, 1099, 1121, 1145, 1190, 1256, 1286, 1312, 1329, 1394, 1436, 1454, 1472, 1472, 1562, 1620, 1668, 3043, 3151, 3154, 3160, 3170, 3172, 3181, 3219, 3232, 3256
Zero-point energy: 437 kJ/mol
Entropy at 298.15 K (vibrations below 60 cm^-1 counted as 60): 467.9 J/(mol K)
Rotational constants (GHz): 1.716, 0.294, 0.264

C[S@@](=O)/C=C\C=C/c1cccs1, C9H10OS2

22
C[S@@](=O)/C=C\C=C/c1cccs1 C9H10OS2
C -1.057 2.013 -0.152
H 2.853 -3.378 2.157
H 1.037 -2.469 -1.237
C 0.686 -0.452 -0.639
S 2.818 -1.929 0.303
C 1.086 0.737 0.088
S -1.619 3.583 -0.593
H -4.234 1.125 -0.736
C 0.331 1.842 0.251
C -2.086 1.102 -0.214
H 1.575 -3.838 0.999
C -3.206 3.018 -0.875
H -1.973 0.069 0.075
C 2.052 -3.010 1.519
C 1.337 -1.626 -0.624
H 1.330 -2.440 2.101
C -3.313 1.677 -0.631
H -0.195 -0.373 -1.265
H -3.973 3.697 -1.206
H 2.088 0.747 0.498
O 3.670 -2.792 -0.547
H 0.792 2.696 0.731

Vibrational wavenumbers, cm⁻¹: 21, 37, 45, 90, 120, 203, 208, 225, 234, 303, 345, 377, 442, 474, 540, 563, 588, 653, 690, 713, 739, 759, 782, 800, 809, 857, 872, 921, 952, 969, 981, 1008, 1055, 1064, 1096, 1112, 1147, 1189, 1256, 1286, 1327, 1354, 1394, 1441, 1452, 1471, 1475, 1561, 1611, 1669, 3042, 3151, 3154, 3155, 3162, 3173, 3182, 3216, 3229, 3256
Zero-point energy: 437 kJ/mol
Entropy at 298.15 K (vibrations below 60 cm^-1 counted as 60): 469.5 J/(mol K)
Rotational constants (GHz): 2.398, 0.248, 0.238

C[S@@](=O)/C=C\C=C\c1cccs1, C9H10OS2

22
C[S@@](=O)/C=C\C=C\c1cccs1 C9H10OS2
O 1.692 -1.011 -2.131
H -0.646 -1.977 -4.628
C -0.245 -0.504 0.062
C -0.004 1.010 2.018
H -2.034 -1.654 -0.268
H 0.952 -1.235 -4.914
C -0.715 0.060 1.193
C 1.621 2.579 3.029
H -1.448 -2.773 -2.277
S 0.789 -2.033 -2.708
C -0.453 1.573 3.190
C 0.478 2.472 3.770
H -0.286 -0.339 -3.983
C 0.120 -1.320 -4.220
C -1.055 -1.440 -0.687
H 0.741 -0.271 -0.314
H 0.311 3.012 4.689
H -1.711 -0.196 1.540
H 2.489 3.183 3.231
S 1.573 1.593 1.630
H -1.420 1.342 3.611
C -0.749 -2.072 -1.833

Vibrational wavenumbers, cm⁻¹: 28, 35, 56, 94, 158, 166, 221, 225, 268, 292, 325, 344, 429, 468, 524, 585, 603, 643, 686, 699, 710, 723, 739, 770, 830, 874, 883, 915, 951, 963, 975, 1014, 1063, 1080, 1099, 1125, 1210, 1242, 1263, 1303, 1325, 1329, 1374, 1407, 1454, 1467, 1471, 1552, 1626, 1667, 3045, 3130, 3142, 3154, 3160, 3165, 3201, 3207, 3225, 3253
Zero-point energy: 436 kJ/mol
Entropy at 298.15 K (vibrations below 60 cm^-1 counted as 60): 468.7 J/(mol K)
Rotational constants (GHz): 2.009, 0.286, 0.258

CS/C=C/C=C\C(=O)O, C6H8O2S

17
CS/C=C/C=C\C(=O)O C6H8O2S
C 2.098 0.049 -0.802
C 1.498 0.335 0.372
H -2.515 -1.076 0.770
H -0.569 -0.114 -0.091
O 0.212 -0.654 -2.118
H 0.343 0.901 2.672
H 3.165 0.174 -0.905
C -2.862 -0.086 1.054
H -2.744 0.603 0.220
O 2.259 -0.618 -3.021
C 0.095 0.230 0.685
H 2.138 0.683 1.176
H 1.724 -0.927 -3.763
S -1.977 0.508 2.497
H -3.910 -0.134 1.338
C 1.395 -0.433 -1.997
C -0.352 0.559 1.914

Vibrational wavenumbers, cm⁻¹: 51, 64, 82, 148, 210, 234, 251, 298, 330, 399, 468, 554, 605, 716, 720, 744, 826, 853, 872, 901, 968, 975, 994, 1020, 1128, 1165, 1238, 1281, 1312, 1336, 1360, 1459, 1475, 1490, 1608, 1660, 1778, 3049, 3140, 3150, 3157, 3161, 3214, 3241, 3780
Zero-point energy: 344 kJ/mol
Entropy at 298.15 K (vibrations below 60 cm^-1 counted as 60): 416.4 J/(mol K)
Rotational constants (GHz): 3.544, 0.554, 0.481

CS/C=C\C=C/C(=O)O, C6H8O2S

17
CS/C=C\C=C/C(=O)O C6H8O2S
H -0.032 2.691 -1.710
C 0.088 -1.305 0.474
H 1.895 -4.272 -0.660
H 0.683 -4.087 0.617
O -1.710 2.479 1.121
H -2.025 4.551 0.289
H -0.149 -1.905 1.345
C 0.050 0.868 -0.664
C 1.483 -3.587 0.075
C -1.225 2.879 0.089
C -0.352 2.143 -0.837
O -1.447 4.136 -0.363
C -0.255 -0.002 0.448
H -0.787 0.413 1.290
H 2.267 -3.276 0.759
H 0.686 0.450 -1.437
S 0.832 -2.177 -0.838

Vibrational wavenumbers, cm⁻¹: 37, 44, 64, 105, 158, 176, 237, 305, 332, 441, 501, 602, 609, 704, 735, 762, 777, 791, 842, 893, 969, 979, 1001, 1017, 1090, 1160, 1216, 1273, 1333, 1354, 1372, 1464, 1479, 1491, 1597, 1666, 1785, 3053, 3146, 3151, 3156, 3165, 3212, 3225, 3776
Zero-point energy: 342 kJ/mol
Entropy at 298.15 K (vibrations below 60 cm^-1 counted as 60): 424.5 J/(mol K)
Rotational constants (GHz): 5.822, 0.469, 0.438